Isomers (computed, isolated molecules, 298.15 K)

**C9H15N2OPS (±3 kJ/mol)**

{"isomer": "CSc1[nH]nc(C)c1C(=O)CP(C)C", "relative_enthalpy_kj_per_mol": 49}
{"isomer": "CP(C)CNC(=O)[C@@H](N)c1cccs1", "relative_enthalpy_kj_per_mol": 0}

**C9H14O (±0.8 kJ/mol)**

{"isomer": "C#C[C@@H]1CO[C@@H](C(C)C)C1", "relative_enthalpy_kj_per_mol": 0}
{"isomer": "C#C[C@@H]1CO[C@H](C(C)C)C1", "relative_enthalpy_kj_per_mol": 0}

**C6H12N2 (±1.5 kJ/mol)**

{"isomer": "C/N=C/C=C/N(C)C", "relative_enthalpy_kj_per_mol": 32}
{"isomer": "CC/C=C/C=N/CN", "relative_enthalpy_kj_per_mol": 0}
{"isomer": "CC(C)/C=C/C=N/N", "relative_enthalpy_kj_per_mol": 44}

**C14H15N3O5S (±1.4 kJ/mol)**

{"isomer": "CC(=O)Nc1c(C(=O)O[C@@H]2CS[C@@H]3C[C@@H]3[C@H]2O)cnnc1C=O", "relative_enthalpy_kj_per_mol": 0}
{"isomer": "CC(=O)Nc1c(C(=O)O[C@@H]2CS[C@@H]3C[C@@H]3[C@@H]2O)cnnc1C=O", "relative_enthalpy_kj_per_mol": 3}

**C16H22N2O2 (±1.3 kJ/mol)**

{"isomer": "O=C(N[C@@H]1CCC[C@@H]2CCC[C@]23CC[C@@H]13)c1ncco1", "relative_enthalpy_kj_per_mol": 84}
{"isomer": "O=C(N[C@@H]1CCC[C@@H]2CCC[C@@]23CC[C@@H]13)c1ncco1", "relative_enthalpy_kj_per_mol": 0}
{"isomer": "O=C(N[C@@H]1CCC[C@@H]2CCC[C@]23CC[C@H]13)c1ncco1", "relative_enthalpy_kj_per_mol": 4}
{"isomer": "O=C(N[C@@H]1CCC[C@@H]2CCC[C@@]23CC[C@H]13)c1ncco1", "relative_enthalpy_kj_per_mol": 18}

**C13H25N3OS (±1.2 kJ/mol)**

{"isomer": "CC[C@@]12[C@H](S)CCC[C@]1(C=O)C[C@@H](NN)N[C@H]2C", "relative_enthalpy_kj_per_mol": 6}
{"isomer": "CC[C@@]12[C@H](C)N[C@H](NN)C[C@@]1(C=O)CCC[C@@H]2S", "relative_enthalpy_kj_per_mol": 18}
{"isomer": "CC[C@@]12[C@H](C)N[C@@H](NN)C[C@@]1(C=O)CCC[C@@H]2S", "relative_enthalpy_kj_per_mol": 24}
{"isomer": "CC[C@@]12[C@@H](S)CCC[C@]1(C=O)C[C@@H](NN)N[C@@H]2C", "relative_enthalpy_kj_per_mol": 0}

**C17H26N6S (±1.4 kJ/mol)**

{"isomer": "CN(C)c1csc2c(/C=N\\[C@@]3(C(C)(C)C)CCNCN3)cnnc12", "relative_enthalpy_kj_per_mol": 51}
{"isomer": "CN(C)c1csc2c(/C=N/[C@@]3(C(C)(C)C)CCNCN3)cnnc12", "relative_enthalpy_kj_per_mol": 0}

**C5H9N5O (±0.9 kJ/mol)**

{"isomer": "Cn1nnc(/C=N/O)c1CN", "relative_enthalpy_kj_per_mol": 0}
{"isomer": "Cn1nnc(/C=N\\O)c1CN", "relative_enthalpy_kj_per_mol": 5}